## Computed enthalpies of isomers (isolated molecules, 298.15 K)

### C11H19N (±2 kJ/mol)

{"isomer": "CC(C)(C)[C@@H]1CCCC[C@@H]1C#N", "relative_enthalpy_kj_per_mol": 0}
{"isomer": "C=CC(C=C)C[C@@H](C=C)N(C)C", "relative_enthalpy_kj_per_mol": 263}
{"isomer": "C=CC[C@@H](C=C)C[C@H](C=C)CN", "relative_enthalpy_kj_per_mol": 208}

### C5H7BN2O2S (±0.9 kJ/mol)

{"isomer": "C[C@@H]1c2nsnc2[C@@H]1B(O)O", "relative_enthalpy_kj_per_mol": 0}
{"isomer": "C[C@@H]1c2nsnc2[C@H]1B(O)O", "relative_enthalpy_kj_per_mol": 16}

### C13H18 (±1 kJ/mol)

{"isomer": "CC(C)[C@@H]1C[C@@H]1Cc1ccccc1", "relative_enthalpy_kj_per_mol": 9}
{"isomer": "CC(C)[C@@H]1C[C@H]1Cc1ccccc1", "relative_enthalpy_kj_per_mol": 0}